Bond strengths of O=Cc1cccc(CCC2CC2)c1 (calculated, isolated molecules, 298.15 K, ±0.6 kcal/mol)

bond: radicals formed | bond dissociation enthalpy (kcal/mol)
- C-C: [CH2]c1cccc(C=O)c1 + [CH2]C1CC1 | 75.2
- C-H: O=Cc1cccc([CH]CC2CC2)c1 + [H] | 88.9
- C-H: O=[C]c1cccc(CCC2CC2)c1 + [H] | 90.9
- C-H: O=Cc1cccc(C[CH]C2CC2)c1 + [H] | 97.3
- C-C: [CH]=O + [c]1cccc(CCC2CC2)c1 | 99.1
- C-C: [CH2]Cc1cccc(C=O)c1 + [CH]1CC1 | 99.3
- C-C: O=Cc1c[c]ccc1 + [CH2]CC1CC1 | 103.6
- C-H: O=Cc1cccc(CC[C]2CC2)c1 + [H] | 106.5
- C-H: O=Cc1cccc(CCC2[CH]C2)c1 + [H] | 108.8
- C-H: O=Cc1cc[c]c(CCC2CC2)c1 + [H] | 112.6
- C-H: O=Cc1c[c]cc(CCC2CC2)c1 + [H] | 112.7
- C-H: O=Cc1[c]c(CCC2CC2)ccc1 + [H] | 113.2
- C-H: O=Cc1[c]ccc(CCC2CC2)c1 + [H] | 113.5